Enthalpies of homolysis, computed (gas phase, 298.15 K, some bonds left out, ±1.9 kJ/mol)

**CS(=O)CCCC#N**

bond: radicals formed | enthalpy of homolysis (kJ/mol)
C-C: [CH2]CCS(C)=O + [C]#N | 508
C-H: [CH2]S(=O)CCCC#N + [H] | 425
C-H: CS(=O)[CH]CCC#N + [H] | 415
C-H: CS(=O)C[CH]CC#N + [H] | 412
C-H: CS(=O)CC[CH]C#N + [H] | 391
C-C: [CH2]S(C)=O + [CH2]CC#N | 382
C-C: [CH2]CS(C)=O + [CH2]C#N | 344
C-S: C[S]=O + [CH2]CCC#N | 229
C-S: [CH3] + N#CCCC[S]=O | 229

**N#CCC=CC=O**

C-H: N#CCC=[C]C=O + [H] | 477
C-H: N#CC[C]=CC=O + [H] | 464
C-C: [C]#N + [CH2]C=CC=O | 425
C-C: [CH]=CCC#N + [CH]=O | 407
C-C: [CH2]C#N + [CH]=CC=O | 393
C-H: N#CCC=C[C]=O + [H] | 378
C-H: N#C[CH]C=CC=O + [H] | 337

**C#CC1COC(=O)C1S**

C-H: [C]#CC1COC(=O)C1S + [H] | 561
C-C: [C]#C + O=C1OC[CH]C1S | 510
C-H: C#CC1[CH]OC(=O)C1S + [H] | 415
S-H: C#CC1COC(=O)C1[S] + [H] | 372
C-H: C#C[C]1COC(=O)C1S + [H] | 365
C-H: C#CC1COC(=O)[C]1S + [H] | 355
C-S: C#CC1[CH]C(=O)OC1 + [SH] | 292

**O=CN1CCC(F)C1**

C-F: O=CN1C[CH]CC1 + [F] | 475
C-H: O=CN1CC[C](F)C1 + [H] | 423
C-H: O=CN1C[CH]C(F)C1 + [H] | 419
C-H: O=[C]N1CCC(F)C1 + [H] | 394
C-H: O=CN1[CH]CC(F)C1 + [H] | 386
C-N: [CH]=O + FC1CC[N]C1 | 383
C-H: O=CN1[CH]C(F)CC1 + [H] | 378

**COCSCF**

C-F: [CH2]SCOC + [F] | 441
C-H: [CH2]OCSCF + [H] | 407
C-H: COCS[CH]F + [H] | 407
C-H: CO[CH]SCF + [H] | 395
C-O: [CH3] + [O]CSCF | 351
C-O: C[O] + [CH2]SCF | 338
C-S: COC[S] + [CH2]F | 317
C-S: [CH2]OC + FC[S] | 302

**C=CCC(=O)OOC**

C-H: [CH]=CCC(=O)OOC + [H] | 466
C-H: C=[C]CC(=O)OOC + [H] | 457
C-C: [CH]=C + [CH2]C(=O)OOC | 405
C-H: C=C[CH]C(=O)OOC + [H] | 343
C-O: C=CC[C]=O + CO[O] | 324
C-O: C=CCC(=O)O[O] + [CH3] | 312
O-O: C=CCC([O])=O + C[O] | 154

**CNc1ccccc1S**

C-H: CNc1cc[c]cc1S + [H] | 476
C-H: CNc1ccc[c]c1S + [H] | 473
C-H: CNc1[c]cccc1S + [H] | 471
C-H: CNc1c[c]ccc1S + [H] | 470
C-N: C[NH] + Sc1[c]cccc1 | 431
C-H: [CH2]Nc1ccccc1S + [H] | 384
C-S: CNc1[c]cccc1 + [SH] | 377
N-H: C[N]c1ccccc1S + [H] | 362
S-H: CNc1ccccc1[S] + [H] | 312
C-N: [CH3] + [NH]c1ccccc1S | 292